Isomers (calculated, gas phase, 298.15 K)

C10H11ClO2 (±0.2 kcal/mol)

| isomer | relative enthalpy (kcal/mol) |
| --- | --- |
| C=C[C@@H](CCl)O/C=C\c1ccco1 | 0.0 |
| C=C[C@@H](CCl)O/C=C/c1ccco1 | 0.6 |

C14H20O2Si (±0.7 kcal/mol)

| isomer | relative enthalpy (kcal/mol) |
| --- | --- |
| Cc1ccc(C(=O)CCC(=O)[Si](C)(C)C)cc1 | 0.0 |
| C[Si](C)(C)C(=O)CCC(=O)Cc1ccccc1 | 4.3 |

C17H29NS (±0.3 kcal/mol)

| isomer | relative enthalpy (kcal/mol) |
| --- | --- |
| C(=N\C1CCCCCCC1)/[C@@H]1CS[C@@H]2CCCC[C@H]12 | 0.0 |
| C(=N/C1CCCCCCC1)/[C@@H]1CS[C@@H]2CCCC[C@@H]12 | 2.7 |
| C(=N/C1CCCCCCC1)/[C@@H]1CS[C@H]2CCCC[C@H]12 | 3.8 |
| C(=N/C1CCCCCCC1)/[C@@H]1CS[C@@H]2CCCC[C@H]12 | 4.4 |